## Tautomers (calculated, gas phase, 298.15 K, from a machine-learned potential, ±3 kJ/mol)

tautomer A: tautomer B, ΔH (A to B) (kJ/mol), ΔG (A to B) (kJ/mol), B at equilibrium (%)
CC(=O)NCNC(=O)c1cccc(C#N)c1: C=C(O)NCNC(=O)c1cccc(C#N)c1, 109, 112, <1
CC(=O)NCNC(=O)c1cccc(C#N)c1: CC(O)=NCNC(=O)c1cccc(C#N)c1, 52, 57, <1
CC(=O)NCNC(=O)c1cccc(C#N)c1: CC(=O)NCN=C(O)c1cccc(C#N)c1, 38, 42, <1
CC(=O)NCNC(=O)c1cccc(C#N)c1: C=C(O)NCN=C(O)c1cccc(C#N)c1, 156, 161, <1
CC(=O)NCNC(=O)c1cccc(C(=O)O)c1: C=C(O)NCN=C(O)c1cccc(C(=O)O)c1, 159, 164, <1
CC(=O)NCNC(=O)c1cccc(C(=O)O)c1: CC(O)=NCNC(=O)c1cccc(C(=O)O)c1, 66, 64, <1
CC(=O)NCNC(=O)c1cccc(C(=O)O)c1: C=C(O)NCNC(=O)c1cccc(C(=O)O)c1, 112, 116, <1
CC(=O)NCNC(=O)c1cccc(C(=O)O)c1: CC(O)=NCN=C(O)c1cccc(C(=O)O)c1, 106, 111, <1
CC(=O)NCNC(=O)c1cccc(C(C)(C)C)c1: CC(O)=NCNC(=O)c1cccc(C(C)(C)C)c1, 48, 54, <1
CC(=O)NCNC(=O)c1cccc(C(C)(C)C)c1: C=C(O)NCN=C(O)c1cccc(C(C)(C)C)c1, 166, 173, <1
CC(=O)NCNC(=O)c1cccc(C(C)(C)C)c1: CC(O)=NCN=C(O)c1cccc(C(C)(C)C)c1, 110, 113, <1
CC(=O)NCNC(=O)c1cccc(C(C)(C)C)c1: C=C(O)NCNC(=O)c1cccc(C(C)(C)C)c1, 107, 111, <1
CC(=O)NCNC(=O)c1cccc(C(C)C)c1: CC(=O)NCN=C(O)c1cccc(C(C)C)c1, 44, 48, <1
CC(=O)NCNC(=O)c1cccc(C(C)C)c1: C=C(O)NCNC(=O)c1cccc(C(C)C)c1, 113, 117, <1
CC(=O)NCNC(=O)c1cccc(C(C)C)c1: CC(O)=NCN=C(O)c1cccc(C(C)C)c1, 107, 112, <1
CC(=O)NCNC(=O)c1cccc(C(C)C)c1: C=C(O)NCN=C(O)c1cccc(C(C)C)c1, 164, 168, <1